## Molecules heated until they break, 1.5 ps at each temperature, computed

SMILES                                                               first breaks at (K)  bonds broken                          pieces
N#CBC1CC(BC#N)C1BC#N                                                 3200                 B–C, B–H and 2 C–H                    C7H7B3N3 and H
CC(F)(F)NC(=O)N=NB1N(OOc2ccccc2)B(NF)N(N)B(F)N1C12CC3CC(CC(C3)C1)C2  1000                 O–O                                   C13H22B3F4N8O2 and C6H5O
COC[SiH2]C#CC1C(C#C[SiH2]COC)C(C#C[SiH2]COC)C1C#C[SiH2]COC           2500                 2 C–C                                 2 C10H16O2Si2
CO[SiH2]NC(=O)c1ccccc1C(=O)O[N+](=O)[O-]                             1800                 N–O                                   C9H10NO4Si and NO2
CC(C)(C)SNC(=O)SC1COC(SC(=O)NSC(C)(C)C)COC(SC(=O)NSC(C)(C)C)CO1      3200                 2 C–C, 2 C–H, 2 C–O, 3 C–S and 2 N–S  C9H16NO3S3, C4H8, C3H6S, 2 CHNO, CH2O and 4 other small pieces
C[SiH2][SiH2]SSPF                                                    4000                 P–H, Si–Si and S–S                    CH5Si, SiH2S, PSF and H
BC12C3(C4CCCCC4)C4C5(F)C3C1(S/C=C/OC)C5(CC1CCCCC1)C42C=C             3200                 B–C, B–H, 5 C–C, C–F, 2 C–H and C–S   C23H30BF and C3H6OS
C=CC12C3C4C5C3C1([SiH2]c1ccccc1)C5C42                                4000                 3 C–C, 2 C–H and C–Si                 C10H8, C6H7Si and H

* * *

| SMILES | first breaks at (K) | bonds broken | pieces |
| --- | --- | --- | --- |
| C=COC(=O)[SiH](C(=O)OBr)[SiH](C=CC)C12CC(C(=O)[SiH2]C34CC5CC(CC(C5)C3)C4)(C1)C2 | 2500 | Br–O, 2 C–C, C–Si and Si–Si | C19H29OSi2, C3H4BrO2Si and CO2 (carbon dioxide) |
| [SiH3]C([SiH3])([SiH3])[SiH3] | 4000 | 3 C–Si and 5 Si–H | CH7Si3, H3Si and H2 |
| CC(C)(C)SPc1c(C(C)(C)C)c(NNC#N)cc2ccccc12 | 2500 | N–N | C18H25NPS and CHN2 |
| C1CC1NNC1COC(NNC2CC2)COC(NNC2CC2)CO1 | 3200 | 3 C–C, 3 C–H, 2 C–O, N–H and 3 N–N | C3H6N2O, 2 C3H6N, C3H5N, C2H4NO, CHO and 2 H |
| O=C(CS)C12CC(C1)C2 | 4000 | 2 C–C and C–H | C7H9OS and H |
| PBNPC#Cc1ccccc1 | 4000 | B–H, C–P and 3 P–H | C8H6, BP2H2N and H2 (hydrogen) |
| CC(F)(F)OC(=O)N(C(=O)OC(C)(F)F)C(=O)OC(C)(F)F | 4000 | C–C, C–N and 2 C–O | C4H3F2NO3, C2H3F2, CH3, CF2O and CO2 |
| BC#C[Si](C#CB)(C#CB)C#CB | none up to 4000 | none | C8H8B4Si |
| CC(C)(C)S(=O)(=O)C#N | 3200 | C–H and 2 C–S | C4H8, SO2 and CHN |
| NBc1c(BN)c(BN)c(BN)c(BN)c1BN | 3200 | B–C and 2 C~C | C3H12B4N4 and C3H6B2N2 |
| COC1CC(SSC(=O)NBr)C1C(=O)NBr | 2500 | Br–N and C–S | C6H9BrNO2S2, CHNO and Br |
| CC(C)(NNC(F)(F)[N+](=O)[O-])C1COC(C(C)(C)NNC(F)(F)[N+](=O)[O-])COC(C(C)(C)NNC(F)(F)[N+](=O)[O-])CO1 | 2500 | C–N | C18H33F6N8O7 and NO2 |